**Calculated geometry and vibrations (isolated molecules, Å, at the energy minimum)**

**Nc1ccc(/C=C(/O)CCl)cc1, C9H10ClNO**

Harmonic vibrations (cm^-1): 45, 67, 80, 138, 185, 211, 279, 314, 335, 365, 390, 414, 422, 474, 522, 565, 587, 626, 653, 733, 757, 805, 828, 837, 855, 865, 915, 944, 960, 985, 1033, 1092, 1147, 1166, 1203, 1215, 1228, 1292, 1297, 1309, 1330, 1360, 1439, 1465, 1489, 1560, 1624, 1656, 1674, 1714, 3106, 3126, 3168, 3172, 3180, 3185, 3192, 3567, 3670, 3829
Zero-point energy: 4.751 eV
Entropy at 298.15 K (vibrations below 60 cm^-1 counted as 60): 445.3 J/(mol K)
Rotational constants (GHz): 1.643, 0.413, 0.340

22
C9H10ClNO
N -0.014 -2.607 2.958
C 0.119 -1.782 1.840
C 0.544 -2.304 0.616
C 0.733 -1.471 -0.475
C 0.500 -0.094 -0.394
C 0.717 0.746 -1.579
C -0.024 1.795 -1.966
O 0.272 2.563 -3.057
C -1.292 2.240 -1.338
Cl -1.061 3.715 -0.337
C 0.104 0.423 0.843
C -0.091 -0.406 1.939
H -0.644 -2.254 3.659
H -0.210 -3.570 2.742
H 0.730 -3.366 0.524
H 1.058 -1.899 -1.415
H 1.556 0.472 -2.213
H 1.130 2.302 -3.399
H -1.700 1.475 -0.688
H -2.007 2.511 -2.109
H -0.030 1.489 0.962
H -0.388 0.022 2.888

**Nc1ccc(/C=C(\O)CCl)cc1, C9H10ClNO**

Harmonic vibrations (cm^-1): 37, 50, 84, 126, 189, 244, 282, 287, 294, 387, 401, 403, 416, 486, 514, 576, 621, 641, 662, 734, 738, 811, 822, 838, 861, 864, 919, 951, 956, 980, 1034, 1094, 1149, 1171, 1197, 1204, 1238, 1285, 1310, 1327, 1348, 1364, 1412, 1470, 1482, 1558, 1624, 1655, 1673, 1738, 3088, 3165, 3170, 3172, 3177, 3183, 3240, 3566, 3670, 3772
Zero-point energy: 4.755 eV
Entropy at 298.15 K (vibrations below 60 cm^-1 counted as 60): 445.7 J/(mol K)
Rotational constants (GHz): 2.933, 0.297, 0.279

22
C9H10ClNO
N 2.302 -2.599 2.395
C 1.450 -1.769 1.664
C 0.104 -1.642 2.010
C -0.717 -0.772 1.312
C -0.240 0.001 0.247
C -1.185 0.870 -0.448
C -0.999 1.631 -1.537
O 0.201 1.717 -2.180
C -2.076 2.506 -2.072
Cl -2.301 2.221 -3.840
C 1.115 -0.128 -0.086
C 1.941 -0.995 0.611
H 3.106 -2.919 1.882
H 1.838 -3.361 2.861
H -0.296 -2.225 2.830
H -1.759 -0.693 1.596
H -2.180 0.909 -0.024
H 0.033 2.002 -3.085
H -3.026 2.307 -1.589
H -1.822 3.560 -1.986
H 1.524 0.454 -0.897
H 2.986 -1.074 0.336